Bond dissociation enthalpy by substituent (computed, isolated molecules, 298.15 K, ±0.6 kcal/mol):

substituent: molecule, product, bond dissociation enthalpy (kcal/mol)
- dimethoxyphosphoryloxy: C#CCC(=O)COP(=O)(OC)OC, C#CCC(=O)[CH]OP(=O)(OC)OC + [H], 90.5
- methyl: C#CCC(=O)CC, C#CCC(=O)[CH]C + [H], 90.8
- bromo: C#CCC(=O)CBr, C#CCC(=O)[CH]Br + [H], 92.3
- acetyl: C#CCC(=O)CC(C)=O, C#CCC(=O)[CH]C(C)=O + [H], 92.4
- hydroxymethyl: C#CCC(=O)CCO, C#CCC(=O)[CH]CO + [H], 93.3

- dimethylamino: CN(C)c1cccc(NCc2ccccc2)c1, CN(C)c1cccc([NH])c1 + [CH2]c1ccccc1, 61.5
- carbamoyl: NC(=O)c1cccc(NCc2ccccc2)c1, [NH]c1cccc(C(N)=O)c1 + [CH2]c1ccccc1, 61.9
- methoxycarbonyl: COC(=O)c1cccc(NCc2ccccc2)c1, COC(=O)c1cccc([NH])c1 + [CH2]c1ccccc1, 62.0
- chloro: Clc1cccc(NCc2ccccc2)c1, [NH]c1cccc(Cl)c1 + [CH2]c1ccccc1, 62.1
- cyano: N#Cc1cccc(NCc2ccccc2)c1, N#Cc1cccc([NH])c1 + [CH2]c1ccccc1, 63.3

- hydroxy: COC(O)C(=O)CO, COC(O)C(=O)[CH]O + [H], 80.0
- carbamoyl: COC(O)C(=O)CC(N)=O, COC(O)C(=O)[CH]C(N)=O + [H], 90.8
- isopropyl: COC(O)C(=O)CC(C)C, COC(O)C(=O)[CH]C(C)C + [H], 91.5
- tert-butyl: COC(O)C(=O)CC(C)(C)C, COC(O)C(=O)[CH]C(C)(C)C + [H], 91.7
- H: COC(O)C(C)=O, [CH2]C(=O)C(O)OC + [H], 96.2